Calculated electron affinities of radicals (gas phase, 298.15 K, ±0.5 kcal/mol)

radical: anion | electron affinity (kcal/mol)
NC(=O)[CH]C=CS: NC(=O)[CH-]C=CS | 41.4
C#CC1C[C](SC)C(=O)O1: C#CC1C[C-](SC)C(=O)O1 | 46.1
CC(C)N1CC(C=O)[CH]C1=O: CC(C)N1CC(C=O)[CH-]C1=O | 46.3
CC(C)N1C[C](C=O)CC1=O: CC(C)N1C[C-](C=O)CC1=O | 46.7
NC(=O)CC=C[S]: NC(=O)CC=C[S-] | 64.2
[NH]C(=O)CC=CS: [NH-]C(=O)CC=CS | 70.3
[C]#CC1CC(SC)C(=O)O1: [C-]#CC1CC(SC)C(=O)O1 | 83.7